Bond strengths, calculated (gas phase, 298.15 K, ±0.02 eV):

**Nc1cccc(C=CCCO)c1**

{"bond": "C-N", "radicals_formed": "amino radical ([NH2]) + OCCC=Cc1c[c]ccc1", "bond_dissociation_enthalpy_ev": 4.517}
{"bond": "C-C", "radicals_formed": "Nc1c[c]ccc1 + [CH]=CCCO", "bond_dissociation_enthalpy_ev": 5.064}
{"bond": "C-C", "radicals_formed": "[CH]=Cc1cccc(N)c1 + [CH2]CO", "bond_dissociation_enthalpy_ev": 4.435}
{"bond": "C-C", "radicals_formed": "[CH2]C=Cc1cccc(N)c1 + [CH2]O", "bond_dissociation_enthalpy_ev": 2.981}
{"bond": "C-O", "radicals_formed": "[CH2]CC=Cc1cccc(N)c1 + hydroxyl radical ([OH])", "bond_dissociation_enthalpy_ev": 4.147}
{"bond": "N-H", "radicals_formed": "[NH]c1cccc(C=CCCO)c1 + hydrogen atom ([H])", "bond_dissociation_enthalpy_ev": 3.951}
{"bond": "C-H", "radicals_formed": "Nc1[c]ccc(C=CCCO)c1 + hydrogen atom ([H])", "bond_dissociation_enthalpy_ev": 4.927}
{"bond": "C-H", "radicals_formed": "Nc1c[c]cc(C=CCCO)c1 + hydrogen atom ([H])", "bond_dissociation_enthalpy_ev": 4.876}
{"bond": "C-H", "radicals_formed": "Nc1cc[c]c(C=CCCO)c1 + hydrogen atom ([H])", "bond_dissociation_enthalpy_ev": 4.901}
{"bond": "C-H", "radicals_formed": "Nc1cccc([C]=CCCO)c1 + hydrogen atom ([H])", "bond_dissociation_enthalpy_ev": 4.528}
{"bond": "C-H", "radicals_formed": "Nc1cccc(C=[C]CCO)c1 + hydrogen atom ([H])", "bond_dissociation_enthalpy_ev": 4.680}
{"bond": "C-H", "radicals_formed": "Nc1cccc(C=C[CH]CO)c1 + hydrogen atom ([H])", "bond_dissociation_enthalpy_ev": 3.627}
{"bond": "C-H", "radicals_formed": "Nc1cccc(C=CC[CH]O)c1 + hydrogen atom ([H])", "bond_dissociation_enthalpy_ev": 4.163}
{"bond": "O-H", "radicals_formed": "Nc1cccc(C=CCC[O])c1 + hydrogen atom ([H])", "bond_dissociation_enthalpy_ev": 4.601}
{"bond": "C-H", "radicals_formed": "Nc1[c]c(C=CCCO)ccc1 + hydrogen atom ([H])", "bond_dissociation_enthalpy_ev": 4.887}

**Nc1cccc(C=CCCc2ccccc2)c1**

{"bond": "C-N", "radicals_formed": "amino radical ([NH2]) + [c]1cccc(C=CCCc2ccccc2)c1", "bond_dissociation_enthalpy_ev": 4.515}
{"bond": "C-C", "radicals_formed": "Nc1c[c]ccc1 + [CH]=CCCc1ccccc1", "bond_dissociation_enthalpy_ev": 5.073}
{"bond": "C-C", "radicals_formed": "[CH]=Cc1cccc(N)c1 + [CH2]Cc1ccccc1", "bond_dissociation_enthalpy_ev": 4.418}
{"bond": "C-C", "radicals_formed": "[CH2]C=Cc1cccc(N)c1 + benzyl radical ([CH2]c1ccccc1)", "bond_dissociation_enthalpy_ev": 2.558}
{"bond": "C-C", "radicals_formed": "[CH2]CC=Cc1cccc(N)c1 + phenyl radical ([c]1ccccc1)", "bond_dissociation_enthalpy_ev": 4.490}
{"bond": "N-H", "radicals_formed": "[NH]c1cccc(C=CCCc2ccccc2)c1 + hydrogen atom ([H])", "bond_dissociation_enthalpy_ev": 3.940}
{"bond": "C-H", "radicals_formed": "Nc1[c]ccc(C=CCCc2ccccc2)c1 + hydrogen atom ([H])", "bond_dissociation_enthalpy_ev": 4.913}
{"bond": "C-H", "radicals_formed": "Nc1c[c]cc(C=CCCc2ccccc2)c1 + hydrogen atom ([H])", "bond_dissociation_enthalpy_ev": 4.867}
{"bond": "C-H", "radicals_formed": "Nc1cc[c]c(C=CCCc2ccccc2)c1 + hydrogen atom ([H])", "bond_dissociation_enthalpy_ev": 4.909}
{"bond": "C-H", "radicals_formed": "Nc1cccc([C]=CCCc2ccccc2)c1 + hydrogen atom ([H])", "bond_dissociation_enthalpy_ev": 4.424}
{"bond": "C-H", "radicals_formed": "Nc1cccc(C=[C]CCc2ccccc2)c1 + hydrogen atom ([H])", "bond_dissociation_enthalpy_ev": 4.647}
{"bond": "C-H", "radicals_formed": "Nc1cccc(C=C[CH]Cc2ccccc2)c1 + hydrogen atom ([H])", "bond_dissociation_enthalpy_ev": 3.559}
{"bond": "C-H", "radicals_formed": "Nc1cccc(C=CC[CH]c2ccccc2)c1 + hydrogen atom ([H])", "bond_dissociation_enthalpy_ev": 3.855}
{"bond": "C-H", "radicals_formed": "Nc1cccc(C=CCCc2[c]cccc2)c1 + hydrogen atom ([H])", "bond_dissociation_enthalpy_ev": 4.887}
{"bond": "C-H", "radicals_formed": "Nc1cccc(C=CCCc2c[c]ccc2)c1 + hydrogen atom ([H])", "bond_dissociation_enthalpy_ev": 4.884}
{"bond": "C-H", "radicals_formed": "Nc1cccc(C=CCCc2cc[c]cc2)c1 + hydrogen atom ([H])", "bond_dissociation_enthalpy_ev": 4.891}
{"bond": "C-H", "radicals_formed": "Nc1[c]c(C=CCCc2ccccc2)ccc1 + hydrogen atom ([H])", "bond_dissociation_enthalpy_ev": 4.865}

**Nc1cccc(C=CCS)c1**

{"bond": "C-N", "radicals_formed": "amino radical ([NH2]) + SCC=Cc1c[c]ccc1", "bond_dissociation_enthalpy_ev": 4.517}
{"bond": "C-C", "radicals_formed": "Nc1c[c]ccc1 + [CH]=CCS", "bond_dissociation_enthalpy_ev": 5.074}
{"bond": "C-C", "radicals_formed": "[CH]=Cc1cccc(N)c1 + [CH2]S", "bond_dissociation_enthalpy_ev": 4.135}
{"bond": "C-S", "radicals_formed": "[CH2]C=Cc1cccc(N)c1 + sulfanyl radical ([SH])", "bond_dissociation_enthalpy_ev": 2.440}
{"bond": "N-H", "radicals_formed": "[NH]c1cccc(C=CCS)c1 + hydrogen atom ([H])", "bond_dissociation_enthalpy_ev": 3.950}
{"bond": "C-H", "radicals_formed": "Nc1[c]ccc(C=CCS)c1 + hydrogen atom ([H])", "bond_dissociation_enthalpy_ev": 4.924}
{"bond": "C-H", "radicals_formed": "Nc1c[c]cc(C=CCS)c1 + hydrogen atom ([H])", "bond_dissociation_enthalpy_ev": 4.881}
{"bond": "C-H", "radicals_formed": "Nc1cc[c]c(C=CCS)c1 + hydrogen atom ([H])", "bond_dissociation_enthalpy_ev": 4.911}
{"bond": "C-H", "radicals_formed": "Nc1cccc([C]=CCS)c1 + hydrogen atom ([H])", "bond_dissociation_enthalpy_ev": 4.530}
{"bond": "C-H", "radicals_formed": "Nc1cccc(C=[C]CS)c1 + hydrogen atom ([H])", "bond_dissociation_enthalpy_ev": 4.754}
{"bond": "C-H", "radicals_formed": "Nc1cccc(C=C[CH]S)c1 + hydrogen atom ([H])", "bond_dissociation_enthalpy_ev": 3.414}
{"bond": "S-H", "radicals_formed": "Nc1cccc(C=CC[S])c1 + hydrogen atom ([H])", "bond_dissociation_enthalpy_ev": 3.805}
{"bond": "C-H", "radicals_formed": "Nc1[c]c(C=CCS)ccc1 + hydrogen atom ([H])", "bond_dissociation_enthalpy_ev": 4.893}